**Bonds broken and formed, calculated (gas phase, 298.15 K, bond dissociation enthalpies in kJ/mol, machine-learned potential, ±2 kJ/mol)**

CC=NOC(=O)CCl + methane, C -> CCC=NOC(=O)CCl + hydrogen, [H][H]
Broken: C-H in CC=NOC(=O)CCl 373.6, C-H in methane, C 438.0
Formed: C-C in CCC=NOC(=O)CCl 322.3, H-H in hydrogen, [H][H] 435.4
ΔH = 811.6 - 757.7 = 53.9 kJ/mol